Computed deprotonation enthalpies (gas phase, 298.15 K, ±0.02 eV)

**CNC(=O)C(C)S**

ion formed: atom, deprotonation enthalpy (eV)
CNC(=O)C(C)[S-]: S, 14.749
C[N-]C(=O)C(C)S: N, 15.278
CNC(=O)[C-](C)S: C, 15.821

**NC1CCC(C=NO)C1**

NC1CCC(C=N[O-])C1: O, 15.687
[NH-]C1CCC(C=NO)C1: N, 16.816